Bond dissociation enthalpies (computed, isolated molecules, 298.15 K, from a machine-learned potential, ±0.5 kcal/mol)

**COCC(C)CO**

bond: radicals formed | bond dissociation enthalpy (kcal/mol)
O-H: COCC(C)C[O] + hydrogen atom ([H]) | 105.9
C-H: [CH2]C(CO)COC + hydrogen atom ([H]) | 101.8
C-H: COC[C](C)CO + hydrogen atom ([H]) | 98.6
C-H: [CH2]OCC(C)CO + hydrogen atom ([H]) | 97.4
C-H: CO[CH]C(C)CO + hydrogen atom ([H]) | 96.6
C-O: [CH2]C(C)COC + hydroxyl radical ([OH]) | 96.1
C-H: COCC(C)[CH]O + hydrogen atom ([H]) | 94.6
C-C: COC[CH]CO + methyl radical ([CH3]) | 90.7
C-C: C[CH]COC + [CH2]O | 88.0
C-O: methoxy radical (C[O]) + [CH2]C(C)CO | 87.7
C-C: [CH2]OC + C[CH]CO | 87.5
C-O: methyl radical ([CH3]) + CC(C[O])CO | 85.0

**COCC(CO)C1CC1**

C-H: COCC(CO)C1[CH]C1 + hydrogen atom ([H]) | 109.2
C-H: COCC(CO)[C]1CC1 + hydrogen atom ([H]) | 106.5
O-H: COCC(C[O])C1CC1 + hydrogen atom ([H]) | 105.9
C-C: COC[CH]CO + [CH]1CC1 | 99.6
C-H: [CH2]OCC(CO)C1CC1 + hydrogen atom ([H]) | 96.9
C-H: COC[C](CO)C1CC1 + hydrogen atom ([H]) | 96.5
C-O: [CH2]C(COC)C1CC1 + hydroxyl radical ([OH]) | 96.2
C-H: CO[CH]C(CO)C1CC1 + hydrogen atom ([H]) | 95.8
C-H: COCC([CH]O)C1CC1 + hydrogen atom ([H]) | 93.6
C-O: methoxy radical (C[O]) + [CH2]C(CO)C1CC1 | 87.4
C-C: COC[CH]C1CC1 + [CH2]O | 86.4
C-C: [CH2]OC + OC[CH]C1CC1 | 85.8
C-O: methyl radical ([CH3]) + [O]CC(CO)C1CC1 | 84.5

**COCC(CO)CO**

O-H: COCC(C[O])CO + hydrogen atom ([H]) | 106.3
C-H: COC[C](CO)CO + hydrogen atom ([H]) | 98.7
C-H: [CH2]OCC(CO)CO + hydrogen atom ([H]) | 97.0
C-H: CO[CH]C(CO)CO + hydrogen atom ([H]) | 95.5
C-O: [CH2]C(CO)COC + hydroxyl radical ([OH]) | 95.0
C-H: COCC([CH]O)CO + hydrogen atom ([H]) | 94.6
C-C: [CH2]OC + OC[CH]CO | 88.4
C-C: COC[CH]CO + [CH2]O | 88.1
C-O: methoxy radical (C[O]) + [CH2]C(CO)CO | 87.2
C-O: methyl radical ([CH3]) + [O]CC(CO)CO | 84.0

**COCC(F)CO**

C-F: COC[CH]CO + fluorine atom ([F]) | 114.2
O-H: COCC(F)C[O] + hydrogen atom ([H]) | 106.6
C-H: COC[C](F)CO + hydrogen atom ([H]) | 99.3
C-H: [CH2]OCC(F)CO + hydrogen atom ([H]) | 96.9
C-O: [CH2]C(F)COC + hydroxyl radical ([OH]) | 95.8
C-H: CO[CH]C(F)CO + hydrogen atom ([H]) | 94.1
C-H: COCC(F)[CH]O + hydrogen atom ([H]) | 93.1
C-C: COC[CH]F + [CH2]O | 89.7
C-C: [CH2]OC + OC[CH]F | 88.7
C-O: methoxy radical (C[O]) + [CH2]C(F)CO | 85.4
C-O: methyl radical ([CH3]) + [O]CC(F)CO | 83.9

**COCC([SiH3])CO**

O-H: COCC([SiH3])C[O] + hydrogen atom ([H]) | 105.9
C-H: COC[C]([SiH3])CO + hydrogen atom ([H]) | 97.2
C-H: [CH2]OCC([SiH3])CO + hydrogen atom ([H]) | 97.0
C-H: CO[CH]C([SiH3])CO + hydrogen atom ([H]) | 94.1
C-O: [CH2]C([SiH3])COC + hydroxyl radical ([OH]) | 93.8
Si-H: COCC([SiH2])CO + hydrogen atom ([H]) | 92.7
C-H: COCC([SiH3])[CH]O + hydrogen atom ([H]) | 92.6
C-O: methyl radical ([CH3]) + [O]CC([SiH3])CO | 85.4
C-O: methoxy radical (C[O]) + [CH2]C([SiH3])CO | 85.1
C-Si: COC[CH]CO + [SiH3] | 85.1
C-C: [CH2]OC + OC[CH][SiH3] | 84.0
C-C: COC[CH][SiH3] + [CH2]O | 83.6

**COCCC(CN)CO**

O-H: COCCC(CN)C[O] + hydrogen atom ([H]) | 105.5
N-H: COCCC(C[NH])CO + hydrogen atom ([H]) | 100.3
C-H: COC[CH]C(CN)CO + hydrogen atom ([H]) | 99.1
C-H: [CH2]OCCC(CN)CO + hydrogen atom ([H]) | 96.8
C-H: COCC[C](CN)CO + hydrogen atom ([H]) | 96.2
C-O: [CH2]C(CN)CCOC + hydroxyl radical ([OH]) | 96.2
C-H: CO[CH]CC(CN)CO + hydrogen atom ([H]) | 94.6
C-H: COCCC([CH]O)CN + hydrogen atom ([H]) | 93.0
C-H: COCCC([CH]N)CO + hydrogen atom ([H]) | 90.8
C-C: [CH2]COC + NC[CH]CO | 90.2
C-C: COCC[CH]CN + [CH2]O | 87.4
C-C: [CH2]OC + [CH2]C(CN)CO | 85.9
C-N: [CH2]C(CO)CCOC + amino radical ([NH2]) | 85.8
C-O: methoxy radical (C[O]) + [CH2]CC(CN)CO | 85.5
C-O: methyl radical ([CH3]) + NCC(CO)CC[O] | 84.0
C-C: COCC[CH]CO + [CH2]N | 80.9

**CP(C)CC(CN)CO**

O-H: CP(C)CC(CN)C[O] + hydrogen atom ([H]) | 108.0
N-H: CP(C)CC(C[NH])CO + hydrogen atom ([H]) | 100.6
C-H: [CH2]P(C)CC(CN)CO + hydrogen atom ([H]) | 98.0
C-O: [CH2]C(CN)CP(C)C + hydroxyl radical ([OH]) | 97.7
C-H: CP(C)C[C](CN)CO + hydrogen atom ([H]) | 97.7
C-H: CP(C)[CH]C(CN)CO + hydrogen atom ([H]) | 95.0
C-H: CP(C)CC([CH]O)CN + hydrogen atom ([H]) | 93.3
C-H: CP(C)CC([CH]N)CO + hydrogen atom ([H]) | 92.8
C-N: [CH2]C(CO)CP(C)C + amino radical ([NH2]) | 87.7
C-C: CP(C)C[CH]CN + [CH2]O | 86.6
C-C: [CH2]P(C)C + NC[CH]CO | 85.3
C-C: CP(C)C[CH]CO + [CH2]N | 81.8
C-P: methyl radical ([CH3]) + C[P]CC(CN)CO | 74.7
C-P: C[P]C + [CH2]C(CN)CO | 73.0

**CS(=O)(=O)C(CO)CO**

O-H: CS(=O)(=O)C(C[O])CO + hydrogen atom ([H]) | 108.1
C-H: [CH2]S(=O)(=O)C(CO)CO + hydrogen atom ([H]) | 104.5
C-H: CS(=O)(=O)[C](CO)CO + hydrogen atom ([H]) | 98.8
C-O: [CH2]C(CO)S(C)(=O)=O + hydroxyl radical ([OH]) | 94.4
C-H: CS(=O)(=O)C([CH]O)CO + hydrogen atom ([H]) | 94.0
C-C: CS(=O)(=O)[CH]CO + [CH2]O | 88.6
C-S: C[S](=O)=O + OC[CH]CO | 74.0
C-S: methyl radical ([CH3]) + O=[S](=O)C(CO)CO | 72.7